Calculated acidities of Cc1c[nH]c(C(F)(F)F)n1 (gas phase, 298.15 K, from a machine-learned potential, ±0.5 kcal/mol):

| ion formed | atom | deprotonation enthalpy (kcal/mol) |
| --- | --- | --- |
| Cc1c[n-]c(C(F)(F)F)n1 | N | 336.3 |